Computed bonds broken and formed (gas phase, 298.15 K, bond dissociation enthalpies in kcal/mol, machine-learned potential, ±0.6 kcal/mol)

CC#CCC(=O)OC(=O)CCl + CCl (chloromethane) → CC#CCC(=O)OC(C)=O + ClCCl (dichloromethane); broken C-C in CC#CCC(=O)OC(=O)CCl 85.1, C-Cl in CCl (chloromethane) 83.6; formed C-C in CC#CCC(=O)OC(C)=O 92.0, C-Cl in ClCCl (dichloromethane) 78.8; ΔH 168.7 - 170.8 = -2.1 kcal/mol